Computed bond lengths and angles of c1c2c(cc3n[nH]nc13)SCCC2 (isolated molecules, atoms numbered as in the SMILES, hydrogens last)

bond	length (Å)
C1:C2	1.374
C2:C3	1.441
C3:C4	1.378
C4:C5	1.407
C5:N6	1.350
N6:N7	1.321
N7:N8	1.320
N8:C9	1.349
C3-S10	1.765
S10-C11	1.804
C11-C12	1.516
C12-C13	1.520
C9:C1	1.408
C13-C2	1.511
C9:C5	1.411
C1-H14	1.082
C4-H15	1.081
N7-H16	1.005
C11-H17	1.089
C11-H18	1.090
C12-H19	1.091
C12-H20	1.091
C13-H21	1.090
C13-H22	1.095

angle	value (degrees)
C2-C1-C9	118.8
C1-C2-C3	120.0
C1-C2-C13	118.1
C3-C2-C13	121.9
C2-C3-C4	121.8
C2-C3-S10	123.2
C4-C3-S10	114.8
C3-C4-C5	117.7
C4-C5-N6	130.4
C4-C5-C9	121.0
N6-C5-C9	108.6
C5-N6-N7	101.8
N6-N7-N8	119.0
N7-N8-C9	101.8